## Calculated tautomeric equilibria (isolated molecules, 298.15 K, from a machine-learned potential, ±0.5 kcal/mol)

tautomer A: tautomer B, ΔH (A to B) (kcal/mol), ΔG (A to B) (kcal/mol), B at equilibrium (%)
- CC(=O)OC(O)C(=O)OCS(C)(=O)=O: CC(=O)OC(O)=C(O)OCS(C)(=O)=O, 27.7, 27.0, <1
- CC(=O)OC(O)C(=O)OCS(C)(=O)=O: C=C(O)OC(O)=C(O)OCS(C)(=O)=O, 53.5, 53.1, <1
- CC(=O)OC(O)C(=O)OCS(C)(=O)=O: CC(=O)OC(=O)C(O)OCS(C)(=O)=O, 9.4, 8.9, <1
- CC(=O)OC(O)C(=O)OCS(C)(=O)=O: C=C(O)OC(O)C(=O)OCS(C)(=O)=O, 29.1, 29.5, <1
- COC(O)C(=O)OCC=O: COC(=O)C(O)OCC=O, -0.8, -0.9, 83
- COC(O)C(=O)OCC=O: COC(O)=C(O)OCC=O, 27.9, 28.4, <1
- COC(O)C(=O)OCC=O: COC(=O)C(O)OC=CO, 3.9, 4.5, <1
- COC(O)C(=O)OCC=O: COC(O)=C(O)OC=CO, 36.4, 35.9, <1
- FC1Cc2n[nH]nc2S1: FC1Cc2nn[nH]c2S1, 5.5, 5.4, <1
- FC1Cc2n[nH]nc2S1: FC1Cc2[nH]nnc2S1, 6.3, 6.3, <1
- O=CC(CC(F)(F)F)=NO: O=CC(CC(F)(F)F)N=O, 19.9, 19.1, <1
- O=CC(CC(F)(F)F)=NO: O=NC(=CO)CC(F)(F)F, 14.9, 15.3, <1